Calculated bonds broken and formed (gas phase, 298.15 K, bond dissociation enthalpies in kJ/mol, ±2 kJ/mol):

NC(=O)CCCc1ccccc1 + hydrogen peroxide (OO) → (2-hydroxyethyl)benzene (OCCc1ccccc1) + NC(=O)CO: ΔH -209.4 kJ/mol
  broken: C-C in NC(=O)CCCc1ccccc1 367.5, O-O in hydrogen peroxide (OO) 209.5
  formed: C-O in (2-hydroxyethyl)benzene (OCCc1ccccc1) 400.5, C-O in NC(=O)CO 385.9